Calculated deprotonation enthalpies (isolated molecules, 298.15 K, ±2 kJ/mol)

COCC(N)CN

ion formed: atom, deprotonation enthalpy (kJ/mol)
- COCC([NH-])CN: N, 1621.4
- COCC(N)C[NH-]: N, 1635.6

CC(=O)NCC(Br)CCN(C)C

- CC(=O)[N-]CC(Br)CCN(C)C: N, 1478.5
- [CH2-]C(=O)NCC(Br)CCN(C)C: C, 1547.9

CC(=O)OC(CCC(=O)O)Oc1ccccc1

- CC(=O)OC(CCC(=O)[O-])Oc1ccccc1: O, 1410.2
- [CH2-]C(=O)OC(CCC(=O)O)Oc1ccccc1: C, 1494.3
- CC(=O)OC(C[CH-]C(=O)O)Oc1ccccc1: C, 1495.1

CCc1ccc(C(N)=O)nc1

- CCc1ccc(C([NH-])=O)nc1: N, 1519.2

CC(C)(C)C1CC(S(C)(=O)=O)CCC1=O

- CC(C)(C)[C-]1CC(S(C)(=O)=O)CCC1=O: C, 1479.4
- CC(C)(C)C1CC(S(C)(=O)=O)C[CH-]C1=O: C, 1490.6
- [CH2-]S(=O)(=O)C1CCC(=O)C(C(C)(C)C)C1: C, 1498.2
- CC(C)(C)C1C[C-](S(C)(=O)=O)CCC1=O: C, 1506.9